Computed bond dissociation enthalpy by substituent (gas phase, 298.15 K, ±2 kJ/mol)

substituent	molecule	product	bond dissociation enthalpy (kJ/mol)
phenyl	Sc1ccc2cc(-c3ccccc3)oc2c1	Sc1ccc2[c]c(-c3ccccc3)oc2c1 + [H]	501
tert-butyl	CC(C)(C)c1cc2ccc(S)cc2o1	CC(C)(C)c1[c]c2ccc(S)cc2o1 + [H]	502
isopropyl	CC(C)c1cc2ccc(S)cc2o1	CC(C)c1[c]c2ccc(S)cc2o1 + [H]	502
aminomethyl	NCc1cc2ccc(S)cc2o1	NCc1[c]c2ccc(S)cc2o1 + [H]	503
ethyl	CCc1cc2ccc(S)cc2o1	CCc1[c]c2ccc(S)cc2o1 + [H]	503
methyl	Cc1cc2ccc(S)cc2o1	Cc1[c]c2ccc(S)cc2o1 + [H]	503
H	Sc1ccc2ccoc2c1	Sc1ccc2[c]coc2c1 + [H]	503
vinyl	C=Cc1cc2ccc(S)cc2o1	C=Cc1[c]c2ccc(S)cc2o1 + [H]	503
hydroxymethyl	OCc1cc2ccc(S)cc2o1	OCc1[c]c2ccc(S)cc2o1 + [H]	503
cyclopropyl	Sc1ccc2cc(C3CC3)oc2c1	Sc1ccc2[c]c(C3CC3)oc2c1 + [H]	503
methylthio	CSc1cc2ccc(S)cc2o1	CSc1[c]c2ccc(S)cc2o1 + [H]	504
mercapto	Sc1ccc2cc(S)oc2c1	Sc1ccc2[c]c(S)oc2c1 + [H]	505
dimethylamino	CN(C)c1cc2ccc(S)cc2o1	CN(C)c1[c]c2ccc(S)cc2o1 + [H]	505
benzyl	Sc1ccc2cc(Cc3ccccc3)oc2c1	Sc1ccc2[c]c(Cc3ccccc3)oc2c1 + [H]	505
ethynyl	C#Cc1cc2ccc(S)cc2o1	C#Cc1[c]c2ccc(S)cc2o1 + [H]	505
formyl	O=Cc1cc2ccc(S)cc2o1	O=Cc1[c]c2ccc(S)cc2o1 + [H]	505
amino	Nc1cc2ccc(S)cc2o1	Nc1[c]c2ccc(S)cc2o1 + [H]	506
carboxy	O=C(O)c1cc2ccc(S)cc2o1	O=C(O)c1[c]c2ccc(S)cc2o1 + [H]	506
methoxycarbonyl	COC(=O)c1cc2ccc(S)cc2o1	COC(=O)c1[c]c2ccc(S)cc2o1 + [H]	506
methoxy	COc1cc2ccc(S)cc2o1	COc1[c]c2ccc(S)cc2o1 + [H]	507
acetyl	CC(=O)c1cc2ccc(S)cc2o1	CC(=O)c1[c]c2ccc(S)cc2o1 + [H]	507
acetoxy	CC(=O)Oc1cc2ccc(S)cc2o1	CC(=O)Oc1[c]c2ccc(S)cc2o1 + [H]	507
cyano	N#Cc1cc2ccc(S)cc2o1	N#Cc1[c]c2ccc(S)cc2o1 + [H]	507
bromo	Sc1ccc2cc(Br)oc2c1	Sc1ccc2[c]c(Br)oc2c1 + [H]	508
trifluoromethyl	FC(F)(F)c1cc2ccc(S)cc2o1	FC(F)(F)c1[c]c2ccc(S)cc2o1 + [H]	508
chloro	Sc1ccc2cc(Cl)oc2c1	Sc1ccc2[c]c(Cl)oc2c1 + [H]	508
carbamoyl	NC(=O)c1cc2ccc(S)cc2o1	NC(=O)c1[c]c2ccc(S)cc2o1 + [H]	509
acetamido	CC(=O)Nc1cc2ccc(S)cc2o1	CC(=O)Nc1[c]c2ccc(S)cc2o1 + [H]	510
methylsulfonyl	CS(=O)(=O)c1cc2ccc(S)cc2o1	CS(=O)(=O)c1[c]c2ccc(S)cc2o1 + [H]	510
hydroxy	Oc1cc2ccc(S)cc2o1	Oc1[c]c2ccc(S)cc2o1 + [H]	510
fluoro	Fc1cc2ccc(S)cc2o1	Fc1[c]c2ccc(S)cc2o1 + [H]	511
nitro	O=[N+]([O-])c1cc2ccc(S)cc2o1	O=[N+]([O-])c1[c]c2ccc(S)cc2o1 + [H]	511